## Calculated conformers (isolated molecules, atoms numbered as in the SMILES, hydrogens last, ±0.004 eV)

### Fc1cccnc1Cc1ccccc1

conformer: shape | energy above the lowest (eV)
- 1: N6-C7-C8-C9 94°; C7-C8-C9-C10 105° | 0.000
- 2: N6-C7-C8-C9 93°; C7-C8-C9-C10 98° | 0.002

### CC(C)(C)[C@H]1Sc2ncc(O)cc21

- 1: C1-C2-C5-S6 64°; C9-C10-O11-H25 0° | 0.000
- 2: C1-C2-C5-S6 -177°; C9-C10-O11-H25 -180° | 0.040

### COC(=O)C=C=CCS

- 1: C1-O2-C3-O4 1°; O2-C3-C5-C6 4°; C6-C7-C8-S9 112°; C7-C8-S9-H17 -57° | 0.000
- 2: C1-O2-C3-O4 0°; O2-C3-C5-C6 -178°; C6-C7-C8-S9 -119°; C7-C8-S9-H17 60° | 0.018
- 3: C1-O2-C3-O4 0°; O2-C3-C5-C6 2°; C6-C7-C8-S9 -113°; C7-C8-S9-H17 -65° | 0.057
- 4: C1-O2-C3-O4 0°; O2-C3-C5-C6 178°; C6-C7-C8-S9 115°; C7-C8-S9-H17 68° | 0.058
- 5: C1-O2-C3-O4 0°; O2-C3-C5-C6 -179°; C6-C7-C8-S9 -119°; C7-C8-S9-H17 -71° | 0.081

### OC[C@H](CC1CC1)OC(F)(F)F

- 1: H13-O1-C2-C3 61°; O1-C2-C3-C4 56°; C2-C3-C4-C5 63°; C3-C4-C5-C6 146°; C2-C3-O8-C9 -121° | 0.000
- 2: H13-O1-C2-C3 -59°; O1-C2-C3-C4 -177°; C2-C3-C4-C5 69°; C3-C4-C5-C6 146°; C2-C3-O8-C9 -137° | 0.002
- 3: H13-O1-C2-C3 62°; O1-C2-C3-C4 58°; C2-C3-C4-C5 175°; C3-C4-C5-C6 157°; C2-C3-O8-C9 -108° | 0.014
- 4: H13-O1-C2-C3 70°; O1-C2-C3-C4 58°; C2-C3-C4-C5 64°; C3-C4-C5-C6 147°; C2-C3-O8-C9 -62° | 0.043
- 5: H13-O1-C2-C3 83°; O1-C2-C3-C4 -66°; C2-C3-C4-C5 176°; C3-C4-C5-C6 -83°; C2-C3-O8-C9 -105° | 0.063